## Computed reaction enthalpies from bond strengths (gas phase, 298.15 K, bond dissociation enthalpies in kcal/mol, from a machine-learned potential, ±0.5 kcal/mol)

CC(C)CC(C)[N+](=O)[O-] + BrBr (bromine) -> CC(Br)CC(C)[N+](=O)[O-] + CBr (bromomethane)
Broken: C-C in CC(C)CC(C)[N+](=O)[O-] 88.6, Br-Br in BrBr (bromine) 46.0
Formed: C-Br in CC(Br)CC(C)[N+](=O)[O-] 71.1, C-Br in CBr (bromomethane) 70.2
ΔH = 134.6 - 141.3 = -6.7 kcal/mol

COC(=O)c1cnc(S)cn1 + N (ammonia) -> NC(=O)c1cnc(S)cn1 + CO (methanol)
Broken: C-O in COC(=O)c1cnc(S)cn1 100.7, N-H in N (ammonia) 107.2
Formed: C-N in NC(=O)c1cnc(S)cn1 104.5, O-H in CO (methanol) 104.7
ΔH = 207.9 - 209.2 = -1.3 kcal/mol